Electron affinities of radicals, computed (isolated molecules, 298.15 K, from a machine-learned potential, ±0.4 kcal/mol):

radical: anion | electron affinity (kcal/mol)
- CC=CCC[NH]: CC=CCC[NH-] | 18.0